Calculated bonds broken and formed (gas phase, 298.15 K, bond dissociation enthalpies in kJ/mol, ±2 kJ/mol):

C=CCOc1cn[nH]n1 + N (ammonia) -> C=CCN + Oc1cn[nH]n1: ΔH 1.8 kJ/mol
  broken: C-O in C=CCOc1cn[nH]n1 222.4, N-H in N (ammonia) 448.6
  formed: C-N in C=CCN 297.2, O-H in Oc1cn[nH]n1 372.0